Geometry and vibrations, calculated (gas phase, Å, at the energy minimum)

CN(C)CNS(=O)(=O)CCN, C5H15N3O2S:

Harmonic vibrations (cm^-1): 26, 43, 74, 99, 142, 202, 217, 234, 249, 262, 273, 300, 346, 359, 385, 444, 457, 506, 532, 555, 700, 766, 828, 869, 892, 904, 972, 999, 1064, 1068, 1072, 1090, 1122, 1134, 1138, 1192, 1198, 1236, 1266, 1311, 1318, 1324, 1360, 1393, 1424, 1432, 1442, 1453, 1467, 1488, 1494, 1500, 1511, 1512, 1520, 1524, 1662, 2947, 2957, 2982, 3013, 3030, 3057, 3077, 3094, 3110, 3122, 3126, 3150, 3506, 3509, 3594
Zero-point energy: 141.0 kcal/mol
Entropy at 298.15 K (vibrations below 60 cm^-1 counted as 60): 472.5 J/(mol K)
Rotational constants (GHz): 1.462, 0.600, 0.498

26
CN(C)CNS(=O)(=O)CCN
H -0.875 3.347 -1.151
C 0.913 1.988 1.307
H 1.241 -3.139 -1.355
H 0.925 -0.351 -0.858
S -0.253 0.737 1.813
C 0.264 -0.926 -0.200
H 0.513 2.557 -1.427
H -1.848 -2.313 0.459
N -0.701 -0.065 0.468
H 1.700 1.486 0.742
N -0.446 -1.878 -1.025
H -0.491 -3.456 0.399
H -1.751 -3.494 -0.855
H 1.345 2.353 2.239
H -1.153 0.581 -0.172
O 0.457 -0.182 2.643
H 1.004 3.931 0.436
H 0.872 -1.406 0.578
N -0.243 2.661 -0.763
O -1.413 1.424 2.283
C 0.484 -2.561 -1.906
H -0.067 -3.247 -2.546
H 0.995 -1.836 -2.539
C -1.172 -2.839 -0.207
H -0.568 3.504 1.109
C 0.270 3.125 0.529

CN(C)CNS(=O)(=O)CCl, C4H11ClN2O2S:

Harmonic vibrations (cm^-1): 44, 69, 96, 122, 161, 226, 240, 254, 277, 322, 339, 369, 409, 433, 455, 516, 556, 610, 732, 804, 846, 872, 903, 1045, 1057, 1070, 1116, 1133, 1159, 1192, 1204, 1241, 1278, 1307, 1332, 1402, 1419, 1426, 1445, 1465, 1478, 1495, 1497, 1507, 1513, 1519, 2950, 2955, 2970, 3085, 3092, 3099, 3125, 3133, 3136, 3185, 3612
Zero-point energy: 106.2 kcal/mol
Entropy at 298.15 K (vibrations below 60 cm^-1 counted as 60): 445.3 J/(mol K)
Rotational constants (GHz): 1.286, 0.797, 0.594

21
CN(C)CNS(=O)(=O)CCl
O -0.629 -1.393 -3.194
S -0.885 -0.546 -2.081
C 0.051 1.635 1.714
H 0.019 1.752 -0.773
C 1.214 -0.429 1.427
H -0.292 1.300 2.691
H -1.761 -0.898 0.070
N 0.557 -0.093 -1.494
C -1.684 -1.519 -0.816
O -1.690 0.628 -2.180
Cl -0.763 -2.973 -0.425
H 0.980 2.208 1.856
H -0.703 2.295 1.289
H 1.700 1.271 -0.471
H 1.328 -1.308 0.796
H 1.255 -0.819 -1.533
N 0.239 0.482 0.848
C 0.657 0.925 -0.470
H 0.863 -0.764 2.401
H 2.197 0.049 1.556
H -2.656 -1.803 -1.211

CN(C)CNS(C)(=O)=O, C4H12N2O2S:

Harmonic vibrations (cm^-1): 54, 70, 92, 213, 222, 229, 253, 276, 324, 329, 370, 399, 407, 452, 509, 540, 614, 756, 836, 871, 988, 995, 1042, 1059, 1069, 1118, 1140, 1190, 1194, 1244, 1307, 1331, 1358, 1393, 1416, 1442, 1452, 1465, 1472, 1479, 1495, 1496, 1507, 1511, 1520, 2945, 2951, 2961, 3060, 3082, 3084, 3122, 3127, 3133, 3166, 3176, 3627
Zero-point energy: 111.4 kcal/mol
Entropy at 298.15 K (vibrations below 60 cm^-1 counted as 60): 423.7 J/(mol K)
Rotational constants (GHz): 2.740, 0.844, 0.814

21
CN(C)CNS(C)(=O)=O
H 0.543 -0.849 -2.563
H -1.227 -0.990 -2.626
C 1.545 1.303 1.360
C -1.649 0.753 -0.634
O 1.316 -0.450 3.243
N -0.424 0.034 -0.937
H -0.441 0.565 -2.953
H 0.790 1.877 1.892
H 2.541 1.618 1.661
O 2.373 -1.121 1.084
H 0.538 -1.743 -0.491
H -1.706 1.649 -1.248
H -1.656 1.061 0.411
H 1.409 1.377 0.285
H -0.834 -0.657 1.879
C -0.390 -0.334 -2.343
S 1.390 -0.393 1.819
N -0.063 -0.899 1.279
H -2.545 0.143 -0.825
C -0.302 -1.162 -0.119
H -1.208 -1.783 -0.176